Bond dissociation enthalpy by substituent, calculated (gas phase, 298.15 K, ±0.5 kcal/mol)

substituent     molecule                   product                            bond dissociation enthalpy (kcal/mol)
fluoro          C#CCc1ccc(F)cc1            C#CCc1c[c]c(F)cc1 + [H]            114.6
allyl           C#CCc1ccc(CC=C)cc1         C#CCc1c[c]c(CC=C)cc1 + [H]         112.7
methyl          C#CCc1ccc(C)cc1            C#CCc1c[c]c(C)cc1 + [H]            112.5
trimethylsilyl  C#CCc1ccc([Si](C)(C)C)cc1  C#CCc1c[c]c([Si](C)(C)C)cc1 + [H]  110.7
amino           C#CCc1ccc(N)cc1            C#CCc1c[c]c(N)cc1 + [H]            113.2
isopropenyl     C#CCc1ccc(C(=C)C)cc1       C#CCc1c[c]c(C(=C)C)cc1 + [H]       111.1

substituent                molecule                       product                              bond dissociation enthalpy (kcal/mol)
2-furyl                    CC(C#N)c1ccco1                 C[CH]c1ccco1 + [C]#N                 102.1
hydroxymethyl              CC(C#N)CO                      C[CH]CO + [C]#N                      120.1
cyclobutyl                 CC(C#N)C1CCC1                  C[CH]C1CCC1 + [C]#N                  119.9
phenoxy                    CC(C#N)Oc1ccccc1               C[CH]Oc1ccccc1 + [C]#N               112.9
isopropenyl                C=C(C)C(C)C#N                  C=C(C)[CH]C + [C]#N                  106.0
propynyl                   CC#CC(C)C#N                    CC#C[CH]C + [C]#N                    105.0
acetyl                     CC(=O)C(C)C#N                  C[CH]C(C)=O + [C]#N                  109.2
propargyl                  C#CCC(C)C#N                    C#CC[CH]C + [C]#N                    119.5
allyl                      C=CCC(C)C#N                    C=CC[CH]C + [C]#N                    119.8
2-hydroxyethyl             CC(C#N)CCO                     C[CH]CCO + [C]#N                     120.5
mercapto                   CC(S)C#N                       C[CH]S + [C]#N                       110.9
methyl                     CC(C)C#N                       C[CH]C + [C]#N                       119.3
cyanomethyl                CC(C#N)CC#N                    C[CH]CC#N + [C]#N                    118.0
4-fluorophenyl             CC(C#N)c1ccc(F)cc1             C[CH]c1ccc(F)cc1 + [C]#N             106.7
chloro                     CC(Cl)C#N                      C[CH]Cl + [C]#N                      112.2
formyl                     CC(C#N)C=O                     C[CH]C=O + [C]#N                     106.7
4-methylphenyl             Cc1ccc(C(C)C#N)cc1             C[CH]c1ccc(C)cc1 + [C]#N             107.0
ethynyl                    C#CC(C)C#N                     C#C[CH]C + [C]#N                     104.1
isopropyl                  CC(C)C(C)C#N                   C[CH]C(C)C + [C]#N                   120.3
4-(trifluoromethyl)phenyl  CC(C#N)c1ccc(C(F)(F)F)cc1      C[CH]c1ccc(C(F)(F)F)cc1 + [C]#N      105.9
methylsulfonyl             CC(C#N)S(C)(=O)=O              C[CH]S(C)(=O)=O + [C]#N              115.7
4-methoxyphenyl            COc1ccc(C(C)C#N)cc1            C[CH]c1ccc(OC)cc1 + [C]#N            107.1
4-nitrophenyl              CC(C#N)c1ccc([N+](=O)[O-])cc1  C[CH]c1ccc([N+](=O)[O-])cc1 + [C]#N  104.6
fluoro                     CC(F)C#N                       C[CH]F + [C]#N                       115.0
dimethylphosphino          CC(C#N)P(C)C                   C[CH]P(C)C + [C]#N                   117.3
4-aminophenyl              CC(C#N)c1ccc(N)cc1             C[CH]c1ccc(N)cc1 + [C]#N             106.8
amino                      CC(N)C#N                       C[CH]N + [C]#N                       112.4
fluoromethyl               CC(C#N)CF                      C[CH]CF + [C]#N                      118.5
chloromethyl               CC(C#N)CCl                     C[CH]CCl + [C]#N                     116.3
2-oxopropyl                CC(=O)CC(C)C#N                 C[CH]CC(C)=O + [C]#N                 119.4
4-cyanophenyl              CC(C#N)c1ccc(C#N)cc1           C[CH]c1ccc(C#N)cc1 + [C]#N           104.8
nitro                      CC(C#N)[N+](=O)[O-]            C[CH][N+](=O)[O-] + [C]#N            107.6
dihydroxyboryl             CC(C#N)B(O)O                   C[CH]B(O)O + [C]#N                   115.9
ethyl                      CCC(C)C#N                      C[CH]CC + [C]#N                      120.0
methoxymethyl              COCC(C)C#N                     C[CH]COC + [C]#N                     120.1
acetoxy                    CC(=O)OC(C)C#N                 C[CH]OC(C)=O + [C]#N                 114.1
trimethylsilyl             CC(C#N)[Si](C)(C)C             C[CH][Si](C)(C)C + [C]#N             119.8
acetamido                  CC(=O)NC(C)C#N                 C[CH]NC(C)=O + [C]#N                 110.8
carboxymethyl              CC(C#N)CC(=O)O                 C[CH]CC(=O)O + [C]#N                 118.7
trifluoromethyl            CC(C#N)C(F)(F)F                C[CH]C(F)(F)F + [C]#N                115.7

substituent          molecule                                                           product                                bond dissociation enthalpy (kcal/mol)
cyanomethyl          N#CCc1ccc(C(F)(F)F)cc1                                             N#CCc1c[c]c(C(F)(F)F)cc1 + [H]         114.5
hydroxy              Oc1ccc(C(F)(F)F)cc1                                                Oc1c[c]c(C(F)(F)F)cc1 + [H]            114.2
isopropenyl          C=C(C)c1ccc(C(F)(F)F)cc1                                           C=C(C)c1c[c]c(C(F)(F)F)cc1 + [H]       114.0
acetamido            CC(=O)Nc1ccc(C(F)(F)F)cc1                                          CC(=O)Nc1c[c]c(C(F)(F)F)cc1 + [H]      114.0
dimethoxyphosphoryl  COP(=O)(OC)c1ccc(C(F)(F)F)cc1                                      COP(=O)(OC)c1c[c]c(C(F)(F)F)cc1 + [H]  114.3
hydroxymethyl        OCc1ccc(C(F)(F)F)cc1                                               OCc1c[c]c(C(F)(F)F)cc1 + [H]           113.5
cyclopropyl          (4-(trifluoromethyl)phenyl)cyclopropane (FC(F)(F)c1ccc(C2CC2)cc1)  FC(F)(F)c1[c]cc(C2CC2)cc1 + [H]        113.9
carboxymethyl        O=C(O)Cc1ccc(C(F)(F)F)cc1                                          O=C(O)Cc1c[c]c(C(F)(F)F)cc1 + [H]      114.2
fluoromethyl         FCc1ccc(C(F)(F)F)cc1                                               FCc1c[c]c(C(F)(F)F)cc1 + [H]           114.2
sulfooxy             O=S(=O)(O)Oc1ccc(C(F)(F)F)cc1                                      O=S(=O)(O)Oc1c[c]c(C(F)(F)F)cc1 + [H]  114.7
ethynyl              (4-(trifluoromethyl)phenyl)acetylene (C#Cc1ccc(C(F)(F)F)cc1)       C#Cc1c[c]c(C(F)(F)F)cc1 + [H]          114.4
dimethylphosphoryl   CP(C)(=O)c1ccc(C(F)(F)F)cc1                                        CP(C)(=O)c1c[c]c(C(F)(F)F)cc1 + [H]    114.2
2-oxopropyl          CC(=O)Cc1ccc(C(F)(F)F)cc1                                          CC(=O)Cc1c[c]c(C(F)(F)F)cc1 + [H]      114.1
phosphono            O=P(O)(O)c1ccc(C(F)(F)F)cc1                                        O=P(O)(O)c1c[c]c(C(F)(F)F)cc1 + [H]    114.4
ethyl                CCc1ccc(C(F)(F)F)cc1                                               CCc1c[c]c(C(F)(F)F)cc1 + [H]           113.9
allyl                C=CCc1ccc(C(F)(F)F)cc1                                             C=CCc1c[c]c(C(F)(F)F)cc1 + [H]         114.0
acetyl               CC(=O)c1ccc(C(F)(F)F)cc1                                           CC(=O)c1c[c]c(C(F)(F)F)cc1 + [H]       114.2
chloromethyl         FC(F)(F)c1ccc(CCl)cc1                                              FC(F)(F)c1[c]cc(CCl)cc1 + [H]          114.4
phosphonooxy         O=P(O)(O)Oc1ccc(C(F)(F)F)cc1                                       O=P(O)(O)Oc1c[c]c(C(F)(F)F)cc1 + [H]   114.4